# Calculated reaction enthalpies from bond strengths (gas phase, 298.15 K, bond dissociation enthalpies in kJ/mol, ±2 kJ/mol)

imidazole (c1c[nH]cn1) + hydrogen peroxide (OO) -> water (O) + Oc1c[nH]cn1; broken H-C in imidazole (c1c[nH]cn1) 491.7, O-O in hydrogen peroxide (OO) 209.5; formed H-O in water (O) 496.4, C-O in Oc1c[nH]cn1 490.0; ΔH 701.2 - 986.4 = -285.2 kJ/mol

CCCOC(=N)Cc1ccc(C)cc1 + hydrogen chloride (Cl) -> Cc1ccc(CC(=N)OCCCCl)cc1 + hydrogen ([H][H]); broken C-H in CCCOC(=N)Cc1ccc(C)cc1 425.3, Cl-H in hydrogen chloride (Cl) 431.1; formed C-Cl in Cc1ccc(CC(=N)OCCCCl)cc1 357.7, H-H in hydrogen ([H][H]) 435.4; ΔH 856.4 - 793.1 = 63.3 kJ/mol

O=Cc1cnc([N+](=O)[O-])cn1 + water (O) -> O=[N+]([O-])c1cnc(O)cn1 + formaldehyde (C=O); broken C-C in O=Cc1cnc([N+](=O)[O-])cn1 388.1, O-H in water (O) 496.4; formed C-O in O=[N+]([O-])c1cnc(O)cn1 486.5, C-H in formaldehyde (C=O) 368.5; ΔH 884.5 - 855.0 = 29.5 kJ/mol

CC(=O)c1ccc(Cc2ccccc2)[nH]1 + water (O) -> Oc1ccc(Cc2ccccc2)[nH]1 + acetaldehyde (CC=O); broken C-C in CC(=O)c1ccc(Cc2ccccc2)[nH]1 464.2, O-H in water (O) 496.4; formed C-O in Oc1ccc(Cc2ccccc2)[nH]1 482.6, C-H in acetaldehyde (CC=O) 372.9; ΔH 960.6 - 855.5 = 105.1 kJ/mol

CC(=O)c1cscc1C=O + chlorine (ClCl) -> hydrogen chloride (Cl) + O=Cc1cscc1C(=O)CCl; broken H-C in CC(=O)c1cscc1C=O 404.5, Cl-Cl in chlorine (ClCl) 242.0; formed H-Cl in hydrogen chloride (Cl) 431.1, C-Cl in O=Cc1cscc1C(=O)CCl 316.0; ΔH 646.5 - 747.1 = -100.6 kJ/mol

Nc1cc(C=O)on1 + methane (C) -> Cc1cc(C=O)on1 + ammonia (N); broken C-N in Nc1cc(C=O)on1 465.4, C-H in methane (C) 438.0; formed C-C in Cc1cc(C=O)on1 465.1, N-H in ammonia (N) 448.6; ΔH 903.4 - 913.7 = -10.3 kJ/mol

C=CC[SiH2]OCCOC + hydrogen chloride (Cl) -> C=CC[SiH2]OC(Cl)COC + hydrogen ([H][H]); broken C-H in C=CC[SiH2]OCCOC 402.6, Cl-H in hydrogen chloride (Cl) 431.1; formed C-Cl in C=CC[SiH2]OC(Cl)COC 345.6, H-H in hydrogen ([H][H]) 435.4; ΔH 833.7 - 781.0 = 52.7 kJ/mol